# Calculated enthalpies of homolysis (isolated molecules, 298.15 K, ±0.02 eV)

## Sc1ccncc1-c1ccccc1

| bond | radicals formed | enthalpy of homolysis (eV) |
| --- | --- | --- |
| C-S | [SH] + [c]1ccncc1-c1ccccc1 | 3.788 |
| C-C | Sc1[c]cncc1 + [c]1ccccc1 | 5.123 |
| S-H | [S]c1ccncc1-c1ccccc1 + [H] | 3.668 |
| C-H | Sc1[c]cncc1-c1ccccc1 + [H] | 4.905 |
| C-H | Sc1c[c]ncc1-c1ccccc1 + [H] | 4.672 |
| C-H | Sc1ccn[c]c1-c1ccccc1 + [H] | 4.653 |
| C-H | Sc1ccncc1-c1[c]cccc1 + [H] | 4.878 |
| C-H | Sc1ccncc1-c1c[c]ccc1 + [H] | 4.892 |
| C-H | Sc1ccncc1-c1cc[c]cc1 + [H] | 4.901 |

## Sc1ccncc1Br

| bond | radicals formed | enthalpy of homolysis (eV) |
| --- | --- | --- |
| C-S | [SH] + Brc1[c]ccnc1 | 3.879 |
| C-Br | Sc1[c]cncc1 + [Br] | 3.566 |
| S-H | [S]c1ccncc1Br + [H] | 3.721 |
| C-H | Sc1[c]cncc1Br + [H] | 4.921 |
| C-H | Sc1c[c]ncc1Br + [H] | 4.702 |
| C-H | Sc1ccn[c]c1Br + [H] | 4.685 |